## Conformers of CC/C=C(/O)CN, computed (gas phase, atoms numbered as in the SMILES, hydrogens last, ±0.4 kJ/mol)

conformer: shape | relative energy (kJ/mol)
1: C1-C2-C3-C4 -118°; C3-C4-O5-H14 -163°; C3-C4-C6-N7 143°; C4-C6-N7-H17 163°; hydrogen bond O5-H···N7 2.03 Å | 0.0
2: C1-C2-C3-C4 112°; C3-C4-O5-H14 -162°; C3-C4-C6-N7 142°; C4-C6-N7-H17 163°; hydrogen bond O5-H···N7 2.04 Å | 0.3
3: C1-C2-C3-C4 -109°; C3-C4-O5-H14 2°; C3-C4-C6-N7 -115°; C4-C6-N7-H17 -56° | 7.8
4: C1-C2-C3-C4 118°; C3-C4-O5-H14 2°; C3-C4-C6-N7 -117°; C4-C6-N7-H17 -56° | 7.9
5: C1-C2-C3-C4 111°; C3-C4-O5-H14 -5°; C3-C4-C6-N7 117°; C4-C6-N7-H17 56° | 12.2